Calculated reaction thermochemistry (isolated molecules, 298.15 K, from a machine-learned potential, ±0.03 eV)

| reaction | type | ΔH (eV) | ΔG (eV) |
| --- | --- | --- | --- |
| CCN=CCS(C)(=O)=O + chlorine (ClCl) -> CS(=O)(=O)CC=NCCCl + hydrogen chloride (Cl) | chlorination of a saturated carbon | -1.258 | -1.211 |
| CCN=CCS(C)(=O)=O + methane (C) -> C=NCC + CCS(C)(=O)=O | exchange of groups with methane | 0.336 | 0.246 |
| CN(C)CC=NCC#N + methane (C) -> acetonitrile (CC#N) + CN=CCN(C)C | exchange of groups with methane | -0.034 | -0.092 |
| CN(C)CC=NCC#N + chlorine (ClCl) -> CN(CCl)CC=NCC#N + hydrogen chloride (Cl) | chlorination of a saturated carbon | -1.455 | -1.430 |
| CN(C)CC=NCC(C)(C)C + chlorine (ClCl) -> CN(CCl)CC=NCC(C)(C)C + hydrogen chloride (Cl) | chlorination of a saturated carbon | -1.479 | -1.449 |
| CN(C)CC=NCC(C)(C)C + chlorine (ClCl) -> CN(C)CC=NCC(C)(C)CCl + hydrogen chloride (Cl) | chlorination of a saturated carbon | -1.308 | -1.260 |
| CN(C)CC=NCC(F)(F)F + methane (C) -> C=NCC(F)(F)F + CCN(C)C | exchange of groups with methane | 0.380 | 0.282 |
| CN(C)CC=NCC(F)(F)F + chlorine (ClCl) -> CN(C)CC=NC(Cl)C(F)(F)F + hydrogen chloride (Cl) | chlorination of a saturated carbon | -1.172 | -1.138 |
| CN(C)CC=NCCN + chlorine (ClCl) -> CN(C)CC=NCC(N)Cl + hydrogen chloride (Cl) | chlorination of a saturated carbon | -1.509 | -1.478 |
| CN(C)CC=NCCN + chlorine (ClCl) -> CN(CCl)CC=NCCN + hydrogen chloride (Cl) | chlorination of a saturated carbon | -1.443 | -1.432 |
| CN(C)CC=NCCl + hydrogen ([H][H]) -> CN(C)CCNCCl | hydrogenation of the C=N bond | -1.144 | -0.734 |
| CN(C)CC=NCCl + methane (C) -> CC=NCCl + trimethylamine (CN(C)C) | exchange of groups with methane | 0.127 | 0.064 |